**Conformers of N[C@]1(O)CC[C@H]2CC[C@@H]21, computed (gas phase, atoms numbered as in the SMILES, hydrogens last, ±0.4 kJ/mol)**

conformer: shape, relative energy (kJ/mol)
- 1: H10-N1-C2-O3 170°; N1-C2-O3-H12 -42°, 0.0
- 2: H10-N1-C2-O3 -63°; N1-C2-O3-H12 64°, 0.0
- 3: H10-N1-C2-O3 75°; N1-C2-O3-H12 41°, 3.3
- 4: H10-N1-C2-O3 47°; N1-C2-O3-H12 175°, 20.8